Enthalpies of homolysis, calculated (isolated molecules, 298.15 K, machine-learned potential, ±2 kJ/mol)

**CC(N)C(=O)NCC(N)=O**

| bond | radicals formed | enthalpy of homolysis (kJ/mol) |
| --- | --- | --- |
| N-H | CC(N)C(=O)NCC([NH])=O + [H] | 479.8 |
| N-H | CC(N)C(=O)[N]CC(N)=O + [H] | 464.9 |
| C-H | [CH2]C(N)C(=O)NCC(N)=O + [H] | 428.4 |
| C-N | CC(N)C(=O)NC[C]=O + [NH2] | 424.9 |
| N-H | CC([NH])C(=O)NCC(N)=O + [H] | 422.0 |
| C-N | CC(N)[C]=O + [NH]CC(N)=O | 410.3 |
| C-N | CC(N)C([NH])=O + [CH2]C(N)=O | 405.0 |
| C-H | CC(N)C(=O)N[CH]C(N)=O + [H] | 360.5 |
| C-C | C[CH]N + NC(=O)CN[C]=O | 353.7 |
| C-N | C[CH]C(=O)NCC(N)=O + [NH2] | 345.0 |
| C-C | [CH2]NC(=O)C(C)N + N[C]=O | 344.9 |
| C-H | C[C](N)C(=O)NCC(N)=O + [H] | 344.7 |
| C-C | [CH3] + N[CH]C(=O)NCC(N)=O | 326.8 |

**NC(S)C(=O)NCS**

| bond | radicals formed | enthalpy of homolysis (kJ/mol) |
| --- | --- | --- |
| N-H | NC(S)C(=O)[N]CS + [H] | 456.7 |
| N-H | [NH]C(S)C(=O)NCS + [H] | 428.2 |
| C-N | NC(S)[C]=O + [NH]CS | 416.2 |
| C-N | [NH]C(=O)C(N)S + [CH2]S | 390.5 |
| C-H | NC(S)C(=O)N[CH]S + [H] | 384.5 |
| S-H | NC([S])C(=O)NCS + [H] | 373.0 |
| S-H | NC(S)C(=O)NC[S] + [H] | 370.1 |
| C-C | N[CH]S + O=[C]NCS | 335.9 |
| C-H | N[C](S)C(=O)NCS + [H] | 332.3 |
| C-N | [NH2] + O=C([CH]S)NCS | 326.6 |
| C-S | [CH2]NC(=O)C(N)S + [SH] | 286.7 |
| C-S | N[CH]C(=O)NCS + [SH] | 258.6 |

**NC12CCCCC1CC2**

| bond | radicals formed | enthalpy of homolysis (kJ/mol) |
| --- | --- | --- |
| C-H | NC12[CH]CC1CCCC2 + [H] | 427.1 |
| C-H | NC12C[CH]C1CCCC2 + [H] | 422.9 |
| N-H | [NH]C12CCCCC1CC2 + [H] | 416.4 |
| C-H | NC12C[CH]CCC1CC2 + [H] | 414.1 |
| C-H | NC12CCCC[C]1CC2 + [H] | 413.8 |
| C-H | NC12CC[CH]CC1CC2 + [H] | 413.8 |
| C-H | NC12[CH]CCCC1CC2 + [H] | 412.4 |
| C-H | NC12CCC[CH]C1CC2 + [H] | 404.3 |
| C-N | [NH2] + C1CCC2CC[C]2C1 | 372.2 |

**O=CC1CCN([N+](=O)[O-])C(=O)C1**

| bond | radicals formed | enthalpy of homolysis (kJ/mol) |
| --- | --- | --- |
| C-H | O=CC1[CH]CN([N+](=O)[O-])C(=O)C1 + [H] | 424.1 |
| C-H | O=CC1C[CH]N([N+](=O)[O-])C(=O)C1 + [H] | 399.4 |
| C-H | O=CC1[CH]C(=O)N([N+](=O)[O-])CC1 + [H] | 392.8 |
| C-H | O=[C]C1CCN([N+](=O)[O-])C(=O)C1 + [H] | 376.2 |
| C-H | O=C[C]1CCN([N+](=O)[O-])C(=O)C1 + [H] | 368.0 |
| C-C | [CH]=O + O=C1C[CH]CCN1[N+](=O)[O-] | 340.4 |
| N-N | O=CC1CC[N]C(=O)C1 + O=[N+][O-] | 186.0 |